Computed isomers of C5H6N6O3S (isolated molecules, 298.15 K, ±0.03 eV)

isomer: relative enthalpy (eV)
Cc1noc(S(=O)(=O)Nc2nnc[nH]2)n1: 0.000
NCS(=O)(=O)C#Cc1nnnn1C(N)=O: 1.040